## Deprotonation enthalpies of COC1CCC(Br)CC1S (computed, gas phase, 298.15 K, ±2 kJ/mol)

| ion formed | atom | deprotonation enthalpy (kJ/mol) |
| --- | --- | --- |
| COC1CCC(Br)CC1[S-] | S | 1442 |